Conformers, computed (gas phase, atoms numbered as in the SMILES, hydrogens last, from a machine-learned potential, ±0.4 kJ/mol)

CCO[C@H]1COC[C@H]2CO[C@H](Cl)C[C@]21[C@@H](O)c1nnc[nH]1

conformer: shape | relative energy (kJ/mol)
- 1: C1-C2-O3-C4 80°; C2-O3-C4-C5 76°; C13-C14-C15-O16 47°; C14-C15-O16-H39 45°; C14-C15-C17-N18 32°; hydrogen bond O16-H···O3 1.91 Å | 0.00
- 2: C1-C2-O3-C4 -180°; C2-O3-C4-C5 85°; C13-C14-C15-O16 51°; C14-C15-O16-H39 153°; C14-C15-C17-N18 -149°; hydrogen bond O16-H···N18 2.02 Å; hydrogen bond N21-H···O6 1.87 Å | 8.59
- 3: C1-C2-O3-C4 -179°; C2-O3-C4-C5 83°; C13-C14-C15-O16 157°; C14-C15-O16-H39 132°; C14-C15-C17-N18 -127°; O3 on C4 axial; C9 on C8 axial; C13 on C14 equatorial; C15 on C14 axial; C7 on C8 equatorial; Cl12 on C11 equatorial; C15 on C14 equatorial; C4 on C14 axial; hydrogen bond O16-H···N18 1.96 Å | 11.51
- 4: C1-C2-O3-C4 -79°; C2-O3-C4-C5 134°; C13-C14-C15-O16 -82°; C14-C15-O16-H39 59°; C14-C15-C17-N18 34° | 14.01
- 5: C1-C2-O3-C4 167°; C2-O3-C4-C5 60°; C13-C14-C15-O16 -69°; C14-C15-O16-H39 144°; C14-C15-C17-N18 -146°; hydrogen bond O16-H···N18 2.03 Å; hydrogen bond N21-H···O3 1.84 Å | 18.29

CCO[C@H]1COC[C@@H]2CO[C@H](Cl)C[C@]21[C@@H](O)c1nnc[nH]1

- 1: C1-C2-O3-C4 -78°; C2-O3-C4-C5 139°; C13-C14-C15-O16 -81°; C14-C15-O16-H39 61°; C14-C15-C17-N18 29° | 0.00
- 2: C1-C2-O3-C4 -78°; C2-O3-C4-C5 137°; C13-C14-C15-O16 -80°; C14-C15-O16-H39 -164°; C14-C15-C17-N18 85° | 10.54
- 3: C1-C2-O3-C4 174°; C2-O3-C4-C5 70°; C13-C14-C15-O16 56°; C14-C15-O16-H39 -92°; C14-C15-C17-N18 95° | 16.51
- 4: C1-C2-O3-C4 176°; C2-O3-C4-C5 139°; C13-C14-C15-O16 51°; C14-C15-O16-H39 110°; C14-C15-C17-N18 -87°; hydrogen bond O16-H···N18 2.15 Å | 23.10
- 5: C1-C2-O3-C4 179°; C2-O3-C4-C5 75°; C13-C14-C15-O16 136°; C14-C15-O16-H39 73°; C14-C15-C17-N18 -76°; hydrogen bond O16-H···O6 1.97 Å | 30.47

NC[C@H]1CCC[C@@H](S)N1

- 1: H10-N1-C2-C3 165°; N1-C2-C3-C4 178°; C6-C7-S8-H22 64°; C2 on C3 equatorial; S8 on C7 equatorial | 0.00
- 2: H10-N1-C2-C3 90°; N1-C2-C3-C4 -175°; C6-C7-S8-H22 64°; C2 on C3 equatorial; S8 on C7 equatorial | 3.72
- 3: H10-N1-C2-C3 -174°; N1-C2-C3-C4 -58°; C6-C7-S8-H22 63°; C2 on C3 equatorial; S8 on C7 equatorial | 5.43
- 4: H10-N1-C2-C3 72°; N1-C2-C3-C4 66°; C6-C7-S8-H22 63°; C2 on C3 equatorial; S8 on C7 equatorial | 7.27
- 5: H10-N1-C2-C3 93°; N1-C2-C3-C4 -174°; C6-C7-S8-H22 -164°; C2 on C3 equatorial; S8 on C7 equatorial | 10.38

C=CCCC(=O)C=C

- 1: C1-C2-C3-C4 -114°; C2-C3-C4-C5 -70°; C3-C4-C5-O6 -7°; C4-C5-C7-C8 0° | 0.00
- 2: C1-C2-C3-C4 -117°; C2-C3-C4-C5 -179°; C3-C4-C5-O6 1°; C4-C5-C7-C8 -1° | 0.20
- 3: C1-C2-C3-C4 0°; C2-C3-C4-C5 -180°; C3-C4-C5-O6 0°; C4-C5-C7-C8 0° | 0.76
- 4: C1-C2-C3-C4 117°; C2-C3-C4-C5 178°; C3-C4-C5-O6 -2°; C4-C5-C7-C8 -179° | 1.34
- 5: C1-C2-C3-C4 0°; C2-C3-C4-C5 -180°; C3-C4-C5-O6 1°; C4-C5-C7-C8 -180° | 1.89

C=CCC(=O)/C=C/[C@H](O)c1ccc(F)cc1

- 1: C1-C2-C3-C4 -114°; C2-C3-C4-O5 -106°; C3-C4-C6-C7 -176°; C6-C7-C8-O9 7°; C7-C8-O9-H25 -171° | 0.00
- 2: C1-C2-C3-C4 127°; C2-C3-C4-O5 5°; C3-C4-C6-C7 -2°; C6-C7-C8-O9 3°; C7-C8-O9-H25 -173° | 1.61
- 3: C1-C2-C3-C4 -126°; C2-C3-C4-O5 -96°; C3-C4-C6-C7 -3°; C6-C7-C8-O9 2°; C7-C8-O9-H25 -172° | 1.64
- 4: C1-C2-C3-C4 -128°; C2-C3-C4-O5 -7°; C3-C4-C6-C7 1°; C6-C7-C8-O9 4°; C7-C8-O9-H25 -173° | 1.68
- 5: C1-C2-C3-C4 -120°; C2-C3-C4-O5 -94°; C3-C4-C6-C7 2°; C6-C7-C8-O9 -122°; C7-C8-O9-H25 58° | 1.95

C=CCC(=O)/C=C\[C@H](O)c1ccc(F)cc1

- 1: C1-C2-C3-C4 -129°; C2-C3-C4-O5 -6°; C3-C4-C6-C7 -162°; C6-C7-C8-O9 -72°; C7-C8-O9-H25 71°; hydrogen bond O9-H···O5 1.96 Å | 0.00
- 2: C1-C2-C3-C4 -116°; C2-C3-C4-O5 -122°; C3-C4-C6-C7 -161°; C6-C7-C8-O9 -74°; C7-C8-O9-H25 71°; hydrogen bond O9-H···O5 1.98 Å | 0.51
- 3: C1-C2-C3-C4 113°; C2-C3-C4-O5 -118°; C3-C4-C6-C7 -157°; C6-C7-C8-O9 -75°; C7-C8-O9-H25 70°; hydrogen bond O9-H···O5 2.00 Å | 1.28
- 4: C1-C2-C3-C4 -117°; C2-C3-C4-O5 -105°; C3-C4-C6-C7 167°; C6-C7-C8-O9 -144°; C7-C8-O9-H25 -177° | 2.51